Calculated heats of reaction (gas phase, 298.15 K, machine-learned potential, ±3 kJ/mol):

reaction	type	heat of reaction (kJ/mol)
NCNC(=O)NCCO + ClCl -> NCNC(=O)NC(Cl)CO + Cl	chlorination of a saturated carbon	-128.4
NCNC(=O)NCCO + C -> CCNC(=O)NCN + CO	exchange of groups with methane	33.2
NCNC(=O)NCCO -> NCNC(=O)NCC=O + [H][H]	loss of hydrogen from the alcohol	84.1
NCNC(=O)NCCO + O -> NCCO + NCNC(=O)O	hydrolysis of the C(=O)-N bond	15.3
NCNC(=O)NCCO + C -> CCO + CNC(=O)NCN	exchange of groups with methane	27.8
NCNC(=O)NCCO + O -> NCN + O=C(O)NCCO	hydrolysis of the C(=O)-N bond	20.4
NCNC(=O)NCCO -> C=CNC(=O)NCN + O	loss of water	30.6
NCNC(=O)NCCO + ClCl -> NC(Cl)NC(=O)NCCO + Cl	chlorination of a saturated carbon	-127.7
O=C(O)N1CCOC(S)C1 + ClCl -> O=C(O)N1CCOC(S)(Cl)C1 + Cl	chlorination of a saturated carbon	-127.0
O=C(O)N1CCOC(S)C1 + CN -> CNC(=O)N1CCOC(S)C1 + O	condensation of the acid with methylamine	-15.6
O=C(O)N1CCOC(S)C1 + CO -> COC(=O)N1CCOC(S)C1 + O	esterification with methanol	-18.2
O=C(O)N1CCOC(S)C1 + ClCl -> O=C(O)N1CCOC(S)C1Cl + Cl	chlorination of a saturated carbon	-126.0
CCCC(=N)c1ccccc1 + ClCl -> CCCC(=N)c1ccccc1Cl + Cl	chlorination of the aromatic ring	-112.2
CCCC(=N)c1ccccc1 + ClCl -> CCCC(=N)c1ccc(Cl)cc1 + Cl	chlorination of the aromatic ring	-123.8
CCCC(=N)c1ccccc1 + ClCl -> N=C(CCCCl)c1ccccc1 + Cl	chlorination of a saturated carbon	-123.2
CCCC(=N)c1ccccc1 + O[N+](=O)[O-] -> CCCC(=N)c1ccccc1[N+](=O)[O-] + O	nitration of the aromatic ring with nitric acid	-108.7
CCCC(=N)c1ccccc1 + O[N+](=O)[O-] -> CCCC(=N)c1ccc([N+](=O)[O-])cc1 + O	nitration of the aromatic ring with nitric acid	-127.1
CCCC(=N)c1ccccc1 + ClCl -> CC(Cl)CC(=N)c1ccccc1 + Cl	chlorination of a saturated carbon	-130.3
CCCC(=N)c1ccccc1 + [H][H] -> CCCC(N)c1ccccc1	hydrogenation of the C=N bond	-83.0
CCCC(=N)c1ccccc1 + C -> CC + CCC(=N)c1ccccc1	exchange of groups with methane	12.9